Isomers, computed (gas phase, 298.15 K):

**C5H6O2 (±0.3 kcal/mol)**

| isomer | ΔH relative to the lowest isomer listed (kcal/mol) |
| --- | --- |
| C#C[C@@H](C=O)CO | 24.1 |
| CC#CCOC=O | 11.9 |
| C#C[C@@H](C)C(=O)O | 0.0 |

**C12H18N4O (±0.3 kcal/mol)**

| isomer | ΔH relative to the lowest isomer listed (kcal/mol) |
| --- | --- |
| O=C(Nc1cc[nH]c1)N1CN[C@@H]2CCC[C@H]2C1 | 1.2 |
| O=C(Nc1cc[nH]c1)N1CN[C@@H]2CCC[C@@H]2C1 | 0.0 |

**C13H18ClN5O3 (±0.3 kcal/mol)**

| isomer | ΔH relative to the lowest isomer listed (kcal/mol) |
| --- | --- |
| CC(=O)C[C@@H](C)[C@@](Cl)(Oc1cnc(NN)cc1O)N(C)C#N | 0.6 |
| CC(=O)C[C@@H](C)[C@](Cl)(Oc1cnc(NN)cc1O)N(C)C#N | 0.0 |

**C8H14OS (±0.5 kcal/mol)**

| isomer | ΔH relative to the lowest isomer listed (kcal/mol) |
| --- | --- |
| C=CCCC(=O)SCCC | 1.2 |
| C=CCSC(=O)CC(C)C | 0.0 |

**C3H6Br2 (±0.2 kcal/mol)**

| isomer | ΔH relative to the lowest isomer listed (kcal/mol) |
| --- | --- |
| CCC(Br)Br | 4.4 |
| BrCCCBr | 1.9 |
| C[C@@H](Br)CBr | 0.0 |

**C7H11NO4 (±0.2 kcal/mol)**

| isomer | ΔH relative to the lowest isomer listed (kcal/mol) |
| --- | --- |
| CC(=O)N/C=C/[C@@H](O)CC(=O)O | 2.7 |
| CC(=O)N/C=C\[C@@H](O)CC(=O)O | 0.0 |